## Reaction enthalpies from bond strengths, computed (isolated molecules, 298.15 K, bond dissociation enthalpies in kJ/mol, ±2 kJ/mol)

CC(=O)c1ncsn1 + hydrogen fluoride, F → fluoromethane, CF + O=Cc1ncsn1
Broken: C-C in CC(=O)c1ncsn1 369.8, F-H in hydrogen fluoride, F 570.3
Formed: C-F in fluoromethane, CF 461.5, C-H in O=Cc1ncsn1 388.3
ΔH = 940.1 - 849.8 = 90.3 kJ/mol